Tautomers, calculated (gas phase, 298.15 K, ±0.4 kcal/mol)

tautomer A            tautomer B         ΔH (A to B) (kcal/mol)  ΔG (A to B) (kcal/mol)
C=C(O)c1nc(Cl)cs1     CC(=O)c1nc(Cl)cs1  -9.7                    -10.5
O=C=C(S)C=C(O)O       O=C=C(S)CC(=O)O    -23.6                   -23.2
O=CC(S)=CC(=O)O       O=C=C(S)CC(=O)O    6.5                     5.5
O=CC(=S)C=C(O)O       O=C=C(S)CC(=O)O    -1.9                    -3.3
O=CC(=S)CC(=O)O       O=C=C(S)CC(=O)O    0.4                     0.2
S=c1ncc(C2CC2)c[nH]1  Sc1ncc(C2CC2)cn1   -7.6                    -7.5